Reaction thermochemistry, computed (gas phase, 298.15 K, ±0.6 kcal/mol):

reaction: ΔH (kcal/mol)
CN(CC=O)C(=O)CCc1ccccc1 + C ⇌ CCCc1ccccc1 + CN(C=O)CC=O: 7.7
CN(CC=O)C(=O)CCl + C ⇌ CCCl + CN(C=O)CC=O: 2.7
CN(CC=O)C(=O)CF + [H][H] ⇌ CN(CCO)C(=O)CF: -19.6
CN(CC=O)C(=O)CN + OO ⇌ CN(CC(=O)O)C(=O)CN + O: -88.5
CN(CC=O)C(=O)CO + C ⇌ CC(=O)N(C)CC=O + CO: 7.0
CN(CC=O)C(=O)CS + CN ⇌ CN=CCN(C)C(=O)CS + O: -5.1
CN(CC=O)C(=O)CS(C)(=O)=O + CO ⇌ COC(O)CN(C)C(=O)CS(C)(=O)=O: -13.3
CN(CCC#N)C(=O)CC1CC1 + O ⇌ CN(CCC(N)=O)C(=O)CC1CC1: -19.1